# Bonds broken and formed (computed, isolated molecules, 298.15 K, bond dissociation enthalpies in kcal/mol, machine-learned potential, ±0.5 kcal/mol)

CS(=O)(=O)CCCC#N + bromine (BrBr) → CS(=O)(=O)CCC(Br)C#N + hydrogen bromide (Br): ΔH -6.4 kcal/mol
  broken: C-H in CS(=O)(=O)CCCC#N 93.6, Br-Br in bromine (BrBr) 46.0
  formed: C-Br in CS(=O)(=O)CCC(Br)C#N 58.8, H-Br in hydrogen bromide (Br) 87.2

O=C(OCCl)OC[N+](=O)[O-] + hydrogen ([H][H]) → COC(=O)OC[N+](=O)[O-] + hydrogen chloride (Cl): ΔH -16.9 kcal/mol
  broken: C-Cl in O=C(OCCl)OC[N+](=O)[O-] 82.8, H-H in hydrogen ([H][H]) 104.1
  formed: C-H in COC(=O)OC[N+](=O)[O-] 100.8, Cl-H in hydrogen chloride (Cl) 103.0

CSC=CCCl + chlorine (ClCl) → hydrogen chloride (Cl) + CSC=CC(Cl)Cl: ΔH -26.2 kcal/mol
  broken: H-C in CSC=CCCl 81.0, Cl-Cl in chlorine (ClCl) 57.8
  formed: H-Cl in hydrogen chloride (Cl) 103.0, C-Cl in CSC=CC(Cl)Cl 62.0